## Reaction enthalpies from bond strengths (computed, isolated molecules, 298.15 K, bond dissociation enthalpies in kJ/mol, from a machine-learned potential, ±2 kJ/mol)

NCc1ccc2c(Cl)c[nH]c2c1 + Cl → ClCl + NCc1ccc2cc[nH]c2c1; broken Cl-C in NCc1ccc2c(Cl)c[nH]c2c1 427.1, Cl-H in Cl 431.1; formed Cl-Cl in ClCl 242.0, C-H in NCc1ccc2cc[nH]c2c1 500.9; ΔH 858.2 - 742.9 = 115.3 kJ/mol

FCC1=CC(Oc2ccccc2)C1 + N → NCF + C1=CC(Oc2ccccc2)C1; broken C-C in FCC1=CC(Oc2ccccc2)C1 437.4, N-H in N 448.6; formed C-N in NCF 401.0, C-H in C1=CC(Oc2ccccc2)C1 469.2; ΔH 886.0 - 870.2 = 15.8 kJ/mol

C=COCc1ccc(N)cc1 + OO → Nc1ccc(COO)cc1 + C=CO; broken O-C in C=COCc1ccc(N)cc1 421.5, O-O in OO 209.5; formed O-O in Nc1ccc(COO)cc1 188.9, C-O in C=CO 458.8; ΔH 631.0 - 647.7 = -16.7 kJ/mol